## Enthalpies of homolysis of C=CCOC(C=C)CF (calculated, isolated molecules, 298.15 K, ±0.02 eV)

| bond | radicals formed | enthalpy of homolysis (eV) |
| --- | --- | --- |
| C-F | [CH2]C(C=C)OCC=C + fluorine atom ([F]) | 4.893 |
| C-H | [CH]=CCOC(C=C)CF + hydrogen atom ([H]) | 4.841 |
| C-H | [CH]=CC(CF)OCC=C + hydrogen atom ([H]) | 4.829 |
| C-H | C=[C]C(CF)OCC=C + hydrogen atom ([H]) | 4.726 |
| C-H | C=[C]COC(C=C)CF + hydrogen atom ([H]) | 4.705 |
| C-H | C=CCOC([CH]F)C=C + hydrogen atom ([H]) | 4.365 |
| C-C | vinyl radical ([CH]=C) + [CH2]OC(C=C)CF | 4.235 |
| C-C | C=CCO[CH]CF + vinyl radical ([CH]=C) | 4.122 |
| C-H | C=CCO[C](C=C)CF + hydrogen atom ([H]) | 3.582 |
| C-H | C=C[CH]OC(C=C)CF + hydrogen atom ([H]) | 3.525 |
| C-C | C=C[CH]OCC=C + [CH2]F | 3.174 |
| C-O | allyl radical ([CH2]C=C) + C=CC([O])CF | 3.148 |
| C-O | C=CC[O] + C=C[CH]CF | 3.142 |